Tautomeric equilibria, calculated (isolated molecules, 298.15 K, ±1.4 kJ/mol)

| tautomer A | tautomer B | ΔH (A to B) (kJ/mol) | ΔG (A to B) (kJ/mol) | B at equilibrium (%) |
| --- | --- | --- | --- | --- |
| CC#CC(C)C=N | CC#CC(C)=CN | -21 | -21 | >99 |